# Calculated deprotonation enthalpies of CS(=O)(=O)CC#N (gas phase, 298.15 K, ±1.8 kJ/mol)

{"ion_formed": "CS(=O)(=O)[CH-]C#N", "atom": "C", "deprotonation_enthalpy_kj_per_mol": 1406.8}
{"ion_formed": "[CH2-]S(=O)(=O)CC#N", "atom": "C", "deprotonation_enthalpy_kj_per_mol": 1474.0}